Calculated bond strengths (isolated molecules, 298.15 K, some bonds left out, ±0.02 eV):

[O-][O+]=CC(F)F:

bond: radicals formed | bond dissociation enthalpy (eV)
C-F: [O-][O+]=C[CH]F + fluorine atom ([F]) | 3.515
C-H: [O-][O+]=C[C](F)F + hydrogen atom ([H]) | 2.971

C=CCNC(=O)OCC(C)(C)C:

C-C: vinyl radical ([CH]=C) + [CH2]NC(=O)OCC(C)(C)C | 4.081
C-N: allyl radical ([CH2]C=C) + CC(C)(C)COC([NH])=O | 3.509
C-N: C=CC[NH] + CC(C)(C)CO[C]=O | 4.400
C-O: C=CCN[C]=O + CC(C)(C)C[O] | 4.276
C-O: C=CCNC([O])=O + [CH2]C(C)(C)C | 3.927
C-C: [CH2]OC(=O)NCC=C + tert-butyl radical (C[C](C)C) | 3.785
C-C: C=CCNC(=O)OC[C](C)C + methyl radical ([CH3]) | 3.802
C-H: [CH]=CCNC(=O)OCC(C)(C)C + hydrogen atom ([H]) | 4.818
C-H: C=[C]CNC(=O)OCC(C)(C)C + hydrogen atom ([H]) | 4.728
C-H: C=C[CH]NC(=O)OCC(C)(C)C + hydrogen atom ([H]) | 3.432
N-H: C=CC[N]C(=O)OCC(C)(C)C + hydrogen atom ([H]) | 4.664
C-H: C=CCNC(=O)O[CH]C(C)(C)C + hydrogen atom ([H]) | 4.277
C-H: [CH2]C(C)(C)COC(=O)NCC=C + hydrogen atom ([H]) | 4.443

COC(=O)C1CN(C)CCO1:

C-O: methyl radical ([CH3]) + CN1CCOC(C([O])=O)C1 | 3.804
C-O: methoxy radical (C[O]) + CN1CCOC([C]=O)C1 | 4.292
C-C: CO[C]=O + CN1C[CH]OCC1 | 3.854
C-N: COC(=O)C1C[N]CCO1 + methyl radical ([CH3]) | 3.509
C-H: [CH2]OC(=O)C1CN(C)CCO1 + hydrogen atom ([H]) | 4.319
C-H: COC(=O)C1[CH]N(C)CCO1 + hydrogen atom ([H]) | 4.066
C-H: [CH2]N1CCOC(C(=O)OC)C1 + hydrogen atom ([H]) | 4.052
C-H: COC(=O)C1CN(C)[CH]CO1 + hydrogen atom ([H]) | 4.066
C-H: COC(=O)C1CN(C)C[CH]O1 + hydrogen atom ([H]) | 4.258